# Tautomers (computed, isolated molecules, 298.15 K, from a machine-learned potential, ±0.4 kcal/mol)

tautomer A      tautomer B      ΔH (A to B) (kcal/mol)  ΔG (A to B) (kcal/mol)  B at equilibrium (%)
OCC=C(O)CC1CO1  O=C(CCO)CC1CO1  -9.9                    -10.2                   >99
OCCC(O)=CC1CO1  O=C(CCO)CC1CO1  -7.0                    -7.7                    >99